**Conformers of O=[N+]([O-])[C@@]12CCCC[C@H]1[C@H](Nc1ccccc1)CC2 (calculated, gas phase, atoms numbered as in the SMILES, hydrogens last, from a machine-learned potential, ±0.4 kJ/mol)**

| conformer | shape | relative energy (kJ/mol) |
| --- | --- | --- |
| 1 | O1-N2-C4-C5 47°; C9-C10-N11-C12 162°; C10-N11-C12-C13 -164°; N2 on C4 axial; C19 on C4 equatorial; C10 on C9 equatorial | 0.00 |
| 2 | O1-N2-C4-C5 44°; C9-C10-N11-C12 179°; C10-N11-C12-C13 163°; N2 on C4 axial; C19 on C4 equatorial; C10 on C9 equatorial | 0.26 |
| 3 | O1-N2-C4-C5 46°; C9-C10-N11-C12 75°; C10-N11-C12-C13 -157°; N2 on C4 axial; C19 on C4 equatorial; C10 on C9 equatorial | 4.31 |
| 4 | O1-N2-C4-C5 -136°; C9-C10-N11-C12 102°; C10-N11-C12-C13 163°; N2 on C4 axial; C19 on C4 equatorial; C10 on C9 equatorial | 5.85 |
| 5 | O1-N2-C4-C5 48°; C9-C10-N11-C12 -48°; C10-N11-C12-C13 154°; N2 on C4 axial; C19 on C4 equatorial; C10 on C9 equatorial | 6.79 |